Conformers, computed (gas phase, atoms numbered as in the SMILES, hydrogens last, machine-learned potential, ±0.1 kcal/mol)

CC(=O)Nc1ncc(C(C)(C)C)cn1

| conformer | shape | ΔE (kcal/mol) |
| --- | --- | --- |
| 1 | C1-C2-N4-C5 0°; C2-N4-C5-N6 0°; C7-C8-C9-C10 120° | 0.00 |
| 2 | C1-C2-N4-C5 0°; C2-N4-C5-N6 0°; C7-C8-C9-C10 180° | 0.11 |
| 3 | C1-C2-N4-C5 -177°; C2-N4-C5-N6 -172°; C7-C8-C9-C10 179° | 4.00 |

Cc1c2c(C(F)F)ccnc2cn1C(F)F

| conformer | shape | ΔE (kcal/mol) |
| --- | --- | --- |
| 1 | C3-C4-C5-F6 63°; C12-N13-C14-F15 116° | 0.00 |
| 2 | C3-C4-C5-F6 -57°; C12-N13-C14-F15 81° | 0.33 |
| 3 | C3-C4-C5-F6 66°; C12-N13-C14-F15 38° | 1.18 |

NC(=O)[C@@H]1NC(=O)[C@@H]1F

| conformer | shape | ΔE (kcal/mol) |
| --- | --- | --- |
| 1 | H10-N1-C2-O3 -10°; N1-C2-C4-N5 12° | 0.00 |
| 2 | H10-N1-C2-O3 9°; N1-C2-C4-N5 154° | 0.41 |

NC(=O)[C@@H]1NC(=O)[C@H]1F

| conformer | shape | ΔE (kcal/mol) |
| --- | --- | --- |
| 1 | H10-N1-C2-O3 180°; N1-C2-C4-N5 15° | 0.00 |
| 2 | H10-N1-C2-O3 0°; N1-C2-C4-N5 180° | 0.26 |